Calculated conformers (gas phase, atoms numbered as in the SMILES, hydrogens last, from a machine-learned potential, ±0.004 eV)

CC[C@](N)(O)CO:

| conformer | shape | ΔE (eV) |
| --- | --- | --- |
| 1 | C1-C2-C3-N4 62°; C2-C3-N4-H13 44°; C2-C3-O5-H15 -161°; C2-C3-C6-O7 175°; C3-C6-O7-H18 51°; hydrogen bond O5-H···O7 2.23 Å; hydrogen bond O7-H···N4 2.25 Å | 0.000 |
| 2 | C1-C2-C3-N4 180°; C2-C3-N4-H13 45°; C2-C3-O5-H15 -163°; C2-C3-C6-O7 177°; C3-C6-O7-H18 50°; hydrogen bond O5-H···O7 2.24 Å; hydrogen bond O7-H···N4 2.22 Å | 0.009 |
| 3 | C1-C2-C3-N4 -60°; C2-C3-N4-H13 -69°; C2-C3-O5-H15 -162°; C2-C3-C6-O7 173°; C3-C6-O7-H18 52°; hydrogen bond O5-H···O7 2.21 Å; hydrogen bond O7-H···N4 2.26 Å | 0.026 |
| 4 | C1-C2-C3-N4 59°; C2-C3-N4-H13 -70°; C2-C3-O5-H15 -167°; C2-C3-C6-O7 175°; C3-C6-O7-H18 -174°; hydrogen bond O5-H···O7 2.24 Å | 0.036 |
| 5 | C1-C2-C3-N4 -59°; C2-C3-N4-H13 -170°; C2-C3-O5-H15 42°; C2-C3-C6-O7 60°; C3-C6-O7-H18 51° | 0.049 |

CCc1c(N(CNO)C(=O)COC(F)(F)F)nnc2ncoc12:

| conformer | shape | ΔE (eV) |
| --- | --- | --- |
| 1 | C1-C2-C3-C4 117°; C3-C4-N5-C6 135°; C4-N5-C6-N7 79°; N5-C6-N7-O8 61°; C6-N7-O8-H32 130°; hydrogen bond N7-H···N17 2.21 Å | 0.000 |
| 2 | C1-C2-C3-C4 -127°; C3-C4-N5-C6 -65°; C4-N5-C6-N7 -90°; N5-C6-N7-O8 60°; C6-N7-O8-H32 129° | 0.036 |
| 3 | C1-C2-C3-C4 65°; C3-C4-N5-C6 -136°; C4-N5-C6-N7 -79°; N5-C6-N7-O8 -61°; C6-N7-O8-H32 -133°; hydrogen bond N7-H···N17 2.21 Å | 0.067 |
| 4 | C1-C2-C3-C4 -114°; C3-C4-N5-C6 -79°; C4-N5-C6-N7 -76°; N5-C6-N7-O8 82°; C6-N7-O8-H32 -112° | 0.074 |
| 5 | C1-C2-C3-C4 -129°; C3-C4-N5-C6 -68°; C4-N5-C6-N7 -80°; N5-C6-N7-O8 -178°; C6-N7-O8-H32 -127° | 0.125 |

COC(=O)[C@H](Oc1ccccc1)c1ccccc1:

| conformer | shape | ΔE (eV) |
| --- | --- | --- |
| 1 | C1-O2-C3-O4 1°; O2-C3-C5-O6 33°; C3-C5-O6-C7 66°; C5-O6-C7-C8 3°; C3-C5-C13-C14 100° | 0.000 |
| 2 | C1-O2-C3-O4 2°; O2-C3-C5-O6 -154°; C3-C5-O6-C7 68°; C5-O6-C7-C8 -178°; C3-C5-C13-C14 72° | 0.010 |
| 3 | C1-O2-C3-O4 3°; O2-C3-C5-O6 -156°; C3-C5-O6-C7 169°; C5-O6-C7-C8 -179°; C3-C5-C13-C14 84° | 0.033 |

C=CCN[C@H](C(=O)O)N(C)C:

| conformer | shape | ΔE (eV) |
| --- | --- | --- |
| 1 | C1-C2-C3-N4 123°; C2-C3-N4-C5 -73°; C3-N4-C5-C6 -92°; N4-C5-C6-O7 19°; C5-C6-O8-H19 10°; hydrogen bond O8-H···N9 1.98 Å | 0.000 |
| 2 | C1-C2-C3-N4 -120°; C2-C3-N4-C5 -178°; C3-N4-C5-C6 -88°; N4-C5-C6-O7 19°; C5-C6-O8-H19 10°; hydrogen bond O8-H···N9 1.98 Å | 0.029 |
| 3 | C1-C2-C3-N4 6°; C2-C3-N4-C5 -179°; C3-N4-C5-C6 -92°; N4-C5-C6-O7 19°; C5-C6-O8-H19 10°; hydrogen bond O8-H···N9 1.98 Å | 0.047 |
| 4 | C1-C2-C3-N4 -5°; C2-C3-N4-C5 176°; C3-N4-C5-C6 -83°; N4-C5-C6-O7 162°; C5-C6-O8-H19 4°; hydrogen bond O8-H···N4 1.94 Å | 0.074 |
| 5 | C1-C2-C3-N4 -122°; C2-C3-N4-C5 -176°; C3-N4-C5-C6 -157°; N4-C5-C6-O7 8°; C5-C6-O8-H19 -179° | 0.115 |